Reaction thermochemistry, computed (isolated molecules, 298.15 K, from a machine-learned potential, ±0.8 kcal/mol):

reaction: heat of reaction (kcal/mol)
N#CCOC(=O)c1cccc(O)c1 + nitric acid, O[N+](=O)[O-] ⇌ N#CCOC(=O)c1ccc([N+](=O)[O-])c(O)c1 + water, O: -31.0
N#CCOC(=O)c1cccc(O)c1 + water, O ⇌ NC(=O)COC(=O)c1cccc(O)c1: -21.9
N#CCOC(=O)c1cccc(O)c1 + chlorine, ClCl ⇌ N#CC(Cl)OC(=O)c1cccc(O)c1 + hydrogen chloride, Cl: -24.2
N#CCOC(=O)c1cccc(O)c1 + methane, C ⇌ acetonitrile, CC#N + COC(=O)c1cccc(O)c1: -2.8
N#CCOC(=O)c1cccc(O)c1 + methane, C ⇌ Cc1cccc(O)c1 + N#CCOC=O: 10.9
N#CCOC(=O)c1cccc(O)c1 + water, O ⇌ N#CCO + O=C(O)c1cccc(O)c1: 2.4
N#CCOC(=O)c1cccc(O)c1 + nitric acid, O[N+](=O)[O-] ⇌ N#CCOC(=O)c1cccc(O)c1[N+](=O)[O-] + water, O: -25.4
N#CCOC(=O)c1cccc(O)c1 + chlorine, ClCl ⇌ N#CCOC(=O)c1cccc(O)c1Cl + hydrogen chloride, Cl: -25.4